Isomers, computed (gas phase, 298.15 K):

C6H13N3O2S (±0.2 kcal/mol)

isomer: relative enthalpy (kcal/mol)
- NN[C@@H]1NCC[C@@H](C(=O)O)CS1: 0.0
- NN[C@@H]1NCC[C@H](C(=O)O)CS1: 2.2

C11H15N (±0.2 kcal/mol)

- N[C@@H]1CC[C@H](c2ccccc2)C1: 0.0
- N[C@@H]1CC[C@@H](c2ccccc2)C1: 0.5

C8H13F3O3Si (±0.7 kcal/mol)

- C[Si](C)(C)CC(=O)C(=O)COC(F)(F)F: 8.7
- C[Si](C)(C)[C@@H]1COC(=O)[C@H]1OC(F)(F)F: 0.0

C9H18NPS (±0.2 kcal/mol)

- CP(C)[C@@]12CCSC[C@@H]1CCN2: 0.0
- CP(C)[C@@]12CCSC[C@H]1CCN2: 2.7

C12H16O2 (±0.2 kcal/mol)

- C=CC[C@@H](O)[C@@H](O)Cc1ccccc1: 0.0
- C=CC[C@@H](O)[C@H](O)Cc1ccccc1: 0.3

C12H12O2 (±0.2 kcal/mol)

- O=C(O)/C=C\[C@@H]1C[C@@H]1c1ccccc1: 2.1
- O=C(O)/C=C/[C@@H]1C[C@@H]1c1ccccc1: 1.1
- O=C(O)/C=C\[C@@H]1C[C@H]1c1ccccc1: 1.4
- O=C(O)/C=C/[C@@H]1C[C@H]1c1ccccc1: 0.0